**Electron affinities of radicals (calculated, gas phase, 298.15 K, from a machine-learned potential, ±0.4 kcal/mol)**

radical: anion; electron affinity (kcal/mol)
C=CCCC(C)[NH]: C=CCCC(C)[NH-]; 23.2
C=CCCC(C)O[O]: C=CCCC(C)O[O-]; 31.4
C=CCC[C](C)C(C)=O: C=CCC[C-](C)C(C)=O; 34.9
C=CCC[C](C)C=O: C=CCC[C-](C)C=O; 37.1
[CH2]C(=O)C(C)CCC=C: C=CCCC(C)C([CH2-])=O; 46.0
C=CCCC(C)[O]: C=CCCC(C)[O-]; 47.5
C=CC(C)CC[S]: C=CC(C)CC[S-]; 48.7
C=CCCC(C)[S]: C=CCCC(C)[S-]; 50.9